**Enthalpies of homolysis, calculated (isolated molecules, 298.15 K, some bonds left out, machine-learned potential, ±0.5 kcal/mol)**

CCOC1COCC(C(C)C)CC1C

bond: radicals formed | enthalpy of homolysis (kcal/mol)
C-C: methyl radical, [CH3] + [CH2]OC1COCC(C(C)C)CC1C | 87.5
C-O: ethyl radical, [CH2]C + CC(C)C1COCC([O])C(C)C1 | 85.8
C-O: CC[O] + CC1[CH]COCC(C(C)C)C1 | 84.0
C-C: CCOC1COC[CH]CC1C + isopropyl radical, C[CH]C | 82.6
C-C: C[CH]C1COCC(OCC)C(C)C1 + methyl radical, [CH3] | 86.8
C-C: CCOC1[CH]CC(C(C)C)COC1 + methyl radical, [CH3] | 89.0
C-H: [CH2]COC1COCC(C(C)C)CC1C + hydrogen atom, [H] | 102.5
C-H: C[CH]OC1COCC(C(C)C)CC1C + hydrogen atom, [H] | 94.0
C-H: CCO[C]1COCC(C(C)C)CC1C + hydrogen atom, [H] | 93.9
C-H: CCOC1[CH]OCC(C(C)C)CC1C + hydrogen atom, [H] | 92.8
C-H: CCOC1CO[CH]C(C(C)C)CC1C + hydrogen atom, [H] | 94.0
C-H: CCOC1COC[C](C(C)C)CC1C + hydrogen atom, [H] | 94.6
C-H: CCOC1COCC([C](C)C)CC1C + hydrogen atom, [H] | 96.9
C-H: [CH2]C(C)C1COCC(OCC)C(C)C1 + hydrogen atom, [H] | 101.5
C-H: CCOC1COCC(C(C)C)[CH]C1C + hydrogen atom, [H] | 98.1
C-H: CCOC1COCC(C(C)C)C[C]1C + hydrogen atom, [H] | 95.4
C-H: [CH2]C1CC(C(C)C)COCC1OCC + hydrogen atom, [H] | 101.8

NC1COC([N+](=O)[O-])C1

C-N: amino radical, [NH2] + O=[N+]([O-])C1C[CH]CO1 | 85.0
N-H: [NH]C1COC([N+](=O)[O-])C1 + hydrogen atom, [H] | 101.9
C-H: N[C]1COC([N+](=O)[O-])C1 + hydrogen atom, [H] | 92.1
C-H: NC1[CH]OC([N+](=O)[O-])C1 + hydrogen atom, [H] | 96.4
C-H: NC1CO[C]([N+](=O)[O-])C1 + hydrogen atom, [H] | 91.6
C-H: NC1[CH]C([N+](=O)[O-])OC1 + hydrogen atom, [H] | 99.1
C-N: NC1C[CH]OC1 + O=[N+][O-] | 59.5

CC(=O)CCC(=O)OP(=O)(O)O

C-C: methyl radical, [CH3] + O=[C]CCC(=O)OP(=O)(O)O | 87.3
C-C: acetyl radical, C[C]=O + [CH2]CC(=O)OP(=O)(O)O | 86.1
C-C: [CH2]C(C)=O + [CH2]C(=O)OP(=O)(O)O | 82.9
C-C: [CH2]CC(C)=O + O=[C]OP(=O)(O)O | 98.7
C-O: CC(=O)CC[C]=O + [O]P(=O)(O)O | 103.4
O-P: CC(=O)CCC([O])=O + O=[P](O)O | 112.2
O-P: CC(=O)CCC(=O)O[P](=O)O + hydroxyl radical, [OH] | 124.2
C-H: [CH2]C(=O)CCC(=O)OP(=O)(O)O + hydrogen atom, [H] | 96.1
C-H: CC(=O)[CH]CC(=O)OP(=O)(O)O + hydrogen atom, [H] | 95.3
C-H: CC(=O)C[CH]C(=O)OP(=O)(O)O + hydrogen atom, [H] | 94.8
O-H: CC(=O)CCC(=O)OP([O])(=O)O + hydrogen atom, [H] | 116.8

CS(=O)(=O)C1CN(C2CC2)CCO1

C-S: methyl radical, [CH3] + O=[S](=O)C1CN(C2CC2)CCO1 | 68.7
C-S: C[S](=O)=O + [CH]1CN(C2CC2)CCO1 | 67.7
C-N: CS(=O)(=O)C1C[N]CCO1 + [CH]1CC1 | 92.5
C-H: [CH2]S(=O)(=O)C1CN(C2CC2)CCO1 + hydrogen atom, [H] | 104.8
C-H: CS(=O)(=O)[C]1CN(C2CC2)CCO1 + hydrogen atom, [H] | 95.2
C-H: CS(=O)(=O)C1[CH]N(C2CC2)CCO1 + hydrogen atom, [H] | 92.8
C-H: CS(=O)(=O)C1CN([C]2CC2)CCO1 + hydrogen atom, [H] | 100.3
C-H: CS(=O)(=O)C1CN(C2[CH]C2)CCO1 + hydrogen atom, [H] | 109.7
C-H: CS(=O)(=O)C1CN(C2CC2)[CH]CO1 + hydrogen atom, [H] | 93.9
C-H: CS(=O)(=O)C1CN(C2CC2)C[CH]O1 + hydrogen atom, [H] | 98.0

CCC1CCC1N(C)C

C-C: methyl radical, [CH3] + [CH2]C1CCC1N(C)C | 88.3
C-C: ethyl radical, [CH2]C + CN(C)C1[CH]CC1 | 91.2
C-N: CCC1[CH]CC1 + C[N]C | 83.0
C-N: CCC1CCC1[N]C + methyl radical, [CH3] | 78.5
C-H: [CH2]CC1CCC1N(C)C + hydrogen atom, [H] | 101.4
C-H: C[CH]C1CCC1N(C)C + hydrogen atom, [H] | 97.8
C-H: CC[C]1CCC1N(C)C + hydrogen atom, [H] | 100.3
C-H: CCC1[CH]CC1N(C)C + hydrogen atom, [H] | 100.5
C-H: CCC1C[CH]C1N(C)C + hydrogen atom, [H] | 101.4
C-H: CCC1CC[C]1N(C)C + hydrogen atom, [H] | 92.4
C-H: [CH2]N(C)C1CCC1CC + hydrogen atom, [H] | 92.7

CN(CCl)C(=O)CC(N)=O

C-N: methyl radical, [CH3] + NC(=O)CC(=O)[N]CCl | 93.9
C-N: C[N]C(=O)CC(N)=O + [CH2]Cl | 90.8
C-Cl: [CH2]N(C)C(=O)CC(N)=O + chlorine atom, [Cl] | 78.1
C-N: C[N]CCl + NC(=O)C[C]=O | 94.2
C-C: CN([C]=O)CCl + [CH2]C(N)=O | 85.0
C-C: [CH2]C(=O)N(C)CCl + N[C]=O | 85.5
C-N: CN(CCl)C(=O)C[C]=O + amino radical, [NH2] | 102.0
C-H: [CH2]N(CCl)C(=O)CC(N)=O + hydrogen atom, [H] | 95.4
C-H: CN([CH]Cl)C(=O)CC(N)=O + hydrogen atom, [H] | 96.8
C-H: CN(CCl)C(=O)[CH]C(N)=O + hydrogen atom, [H] | 93.9
N-H: CN(CCl)C(=O)CC([NH])=O + hydrogen atom, [H] | 115.0

COC(=O)C(N)C(=O)NCC#N

C-O: methoxy radical, C[O] + N#CCNC(=O)C(N)[C]=O | 101.7
C-C: CO[C]=O + N#CCNC(=O)[CH]N | 79.2
C-N: COC(=O)[CH]C(=O)NCC#N + amino radical, [NH2] | 79.0
C-C: COC(=O)[CH]N + N#CCN[C]=O | 70.8
C-N: COC(=O)C(N)[C]=O + N#CC[NH] | 99.5
C-N: COC(=O)C(N)C([NH])=O + [CH2]C#N | 88.6
C-C: [CH2]NC(=O)C(N)C(=O)OC + [C]#N | 109.8
C-H: [CH2]OC(=O)C(N)C(=O)NCC#N + hydrogen atom, [H] | 100.2
C-H: COC(=O)[C](N)C(=O)NCC#N + hydrogen atom, [H] | 70.9
N-H: COC(=O)C([NH])C(=O)NCC#N + hydrogen atom, [H] | 102.7
N-H: COC(=O)C(N)C(=O)[N]CC#N + hydrogen atom, [H] | 111.2
C-H: COC(=O)C(N)C(=O)N[CH]C#N + hydrogen atom, [H] | 84.5

C[Si](C)(C)C(O)C(=O)CS(C)(=O)=O

C-Si: methyl radical, [CH3] + C[Si](C)C(O)C(=O)CS(C)(=O)=O | 93.4
C-Si: C[Si](C)C + CS(=O)(=O)CC(=O)[CH]O | 72.0
C-O: C[Si](C)(C)[CH]C(=O)CS(C)(=O)=O + hydroxyl radical, [OH] | 87.4
C-C: C[Si](C)(C)[CH]O + CS(=O)(=O)C[C]=O | 84.4
C-C: C[Si](C)(C)C(O)[C]=O + [CH2]S(C)(=O)=O | 89.0
C-S: [CH2]C(=O)C(O)[Si](C)(C)C + C[S](=O)=O | 66.5
C-S: C[Si](C)(C)C(O)C(=O)C[S](=O)=O + methyl radical, [CH3] | 74.5
C-H: [CH2][Si](C)(C)C(O)C(=O)CS(C)(=O)=O + hydrogen atom, [H] | 101.2
C-H: C[Si](C)(C)[C](O)C(=O)CS(C)(=O)=O + hydrogen atom, [H] | 77.8
O-H: C[Si](C)(C)C([O])C(=O)CS(C)(=O)=O + hydrogen atom, [H] | 95.9
C-H: C[Si](C)(C)C(O)C(=O)[CH]S(C)(=O)=O + hydrogen atom, [H] | 99.6
C-H: [CH2]S(=O)(=O)CC(=O)C(O)[Si](C)(C)C + hydrogen atom, [H] | 104.8